Calculated isomers (isolated molecules, 298.15 K):

**C8H11F3O2 (±0.01 eV)**

{"isomer": "C=CO[C@@H](/C=C/C(F)(F)F)CCO", "enthalpy_above_the_lowest_of_these_ev": 0.000}
{"isomer": "C=CO[C@@H](/C=C\\C(F)(F)F)CCO", "enthalpy_above_the_lowest_of_these_ev": 0.100}

**C9H14 (±0.008 eV)**

{"isomer": "C=CC/C=C\\CC1CC1", "enthalpy_above_the_lowest_of_these_ev": 0.048}
{"isomer": "C=CC/C=C/CC1CC1", "enthalpy_above_the_lowest_of_these_ev": 0.000}

**C10H11N (±0.009 eV)**

{"isomer": "C(=N\\c1ccccc1)/C1CC1", "enthalpy_above_the_lowest_of_these_ev": 0.000}
{"isomer": "C(=N/c1ccccc1)/C1CC1", "enthalpy_above_the_lowest_of_these_ev": 0.087}

**C10H15NO (±0.02 eV)**

{"isomer": "C=C[C@@H](N/C=C\\C(C)=O)C(=C)C", "enthalpy_above_the_lowest_of_these_ev": 0.000}
{"isomer": "C=C[C@@H](N/C=C\\C=O)C1CCC1", "enthalpy_above_the_lowest_of_these_ev": 0.510}
{"isomer": "C=C/C=C/N[C@@H](C=C)CC(C)=O", "enthalpy_above_the_lowest_of_these_ev": 0.358}
{"isomer": "C#CC[C@@H](C=C)N/C=C\\CCO", "enthalpy_above_the_lowest_of_these_ev": 1.779}
{"isomer": "C=C[C@@H](N/C=C\\C(C)=O)C1CC1", "enthalpy_above_the_lowest_of_these_ev": 0.361}

**C11H14OS2 (±0.01 eV)**

{"isomer": "C=C[C@@H](COC)S/C=C/c1cccs1", "enthalpy_above_the_lowest_of_these_ev": 0.000}
{"isomer": "C=C[C@@H](COC)S/C=C\\c1cccs1", "enthalpy_above_the_lowest_of_these_ev": 0.015}

**C5H8O3S (±0.008 eV)**

{"isomer": "C[S@@](=O)[C@@H]1C=CCOO1", "enthalpy_above_the_lowest_of_these_ev": 0.000}
{"isomer": "C[S@@](=O)[C@H]1C=CCOO1", "enthalpy_above_the_lowest_of_these_ev": 0.029}

**C10H10F2 (±0.01 eV)**

{"isomer": "C#CC/C=C/C=C\\C=C\\C(F)F", "enthalpy_above_the_lowest_of_these_ev": 0.094}
{"isomer": "C#CC/C=C/C=C\\C=C/C(F)F", "enthalpy_above_the_lowest_of_these_ev": 0.165}
{"isomer": "C#CC/C=C/C=C/C=C\\C(F)F", "enthalpy_above_the_lowest_of_these_ev": 0.054}
{"isomer": "C#CC/C=C/C=C/C=C/C(F)F", "enthalpy_above_the_lowest_of_these_ev": 0.000}

**C7H13NO (±0.008 eV)**

{"isomer": "CCO[C@@H]1[C@@H]2CCN[C@@H]21", "enthalpy_above_the_lowest_of_these_ev": 0.013}
{"isomer": "CCO[C@@H]1[C@H]2CCN[C@H]21", "enthalpy_above_the_lowest_of_these_ev": 0.000}